Calculated proton affinities (gas phase, 298.15 K, machine-learned potential, ±0.6 kcal/mol)

CC(C)(C)N1C(=O)CC(=O)NC1=O

ion formed: atom | proton affinity (kcal/mol)
CC(C)(C)N1C(=O)CC(=O)NC1=[OH+]: O | 198.9
CC(C)(C)N1C(=O)NC(=O)CC1=[OH+]: O | 197.4
CC(C)(C)N1C(=O)CC(=[OH+])NC1=O: O | 196.1

COC(=O)N1C(=O)CC(=O)NC1=O

COC(=O)N1C(=O)CC(=O)NC1=[OH+]: O | 201.6
COC(=[OH+])N1C(=O)CC(=O)NC1=O: O | 200.5
COC(=O)N1C(=O)NC(=O)CC1=[OH+]: O | 197.4
COC(=O)N1C(=O)CC(=[OH+])NC1=O: O | 189.2